## Computed proton affinities (gas phase, 298.15 K, ±2 kJ/mol)

### C=Cc1ccc(OP(=O)(O)O)o1

| ion formed | atom | proton affinity (kJ/mol) |
| --- | --- | --- |
| C=Cc1ccc(OP(O)(O)=[OH+])o1 | O | 844.4 |
| C=Cc1ccc(OP(=O)(O)[OH2+])o1 | O | 722.0 |
| C=Cc1ccc([OH+]P(=O)(O)O)o1 | O | 709.3 |

### OOc1cccc(CBr)c1

| ion formed | atom | proton affinity (kJ/mol) |
| --- | --- | --- |
| O[OH+]c1cccc(CBr)c1 | O | 727.7 |

### N#CCC(=O)C=CCCl

| ion formed | atom | proton affinity (kJ/mol) |
| --- | --- | --- |
| N#CCC(=[OH+])C=CCCl | O | 806.3 |
| [NH+]#CCC(=O)C=CCCl | N | 798.2 |